Computed reaction enthalpies from bond strengths (isolated molecules, 298.15 K, bond dissociation enthalpies in kcal/mol, ±0.4 kcal/mol)

CC(O)(O)CF + O (water) -> OCF + CC(O)O: ΔH 9.5 kcal/mol
  broken: C-C in CC(O)(O)CF 89.9, O-H in O (water) 118.6
  formed: C-O in OCF 103.1, C-H in CC(O)O 95.9

CC(O)(O)CO + ClCl (chlorine) -> CC(O)(O)C(O)Cl + Cl (hydrogen chloride): ΔH -32.2 kcal/mol
  broken: C-H in CC(O)(O)CO 96.9, Cl-Cl in ClCl (chlorine) 57.8
  formed: C-Cl in CC(O)(O)C(O)Cl 83.9, H-Cl in Cl (hydrogen chloride) 103.0